## Electron affinities of radicals (calculated, isolated molecules, 298.15 K, ±0.6 kcal/mol)

radical	anion	electron affinity (kcal/mol)
CC(C)C[C](C(=O)NCC(N)=O)C1CC1	CC(C)C[C-](C(=O)NCC(N)=O)C1CC1	43.6
CC(C)CC(C(=O)[N]CC(N)=O)C1CC1	CC(C)CC(C(=O)[N-]CC(N)=O)C1CC1	79.0
CC(C)CC(C(=O)N[CH]C(N)=O)C1CC1	CC(C)CC(C(=O)N[CH-]C(N)=O)C1CC1	37.5
CC(C)CC(C(=O)NCC([NH])=O)C1CC1	CC(C)CC(C(=O)NCC([NH-])=O)C1CC1	77.3
O=C([CH]c1ccccc1)c1cccc(Br)c1	O=C([CH-]c1ccccc1)c1cccc(Br)c1	57.0
[CH2]C(=O)NCC(=N)OCS(C)(=O)=O	[CH2-]C(=O)NCC(=N)OCS(C)(=O)=O	53.8
CC(=O)[N]CC(=N)OCS(C)(=O)=O	CC(=O)[N-]CC(=N)OCS(C)(=O)=O	82.4
CC(=O)NCC(=N)O[CH]S(C)(=O)=O	CC(=O)NCC(=N)O[CH-]S(C)(=O)=O	56.5
[CH2]S(=O)(=O)COC(=N)CNC(C)=O	[CH2-]S(=O)(=O)COC(=N)CNC(C)=O	63.8
COC(=O)C=CCC[O]	COC(=O)C=CCC[O-]	51.4
[C]#CCC(=O)C=CCC(=O)OC	[C-]#CCC(=O)C=CCC(=O)OC	78.8
C#C[CH]C(=O)C=CCC(=O)OC	C#C[CH-]C(=O)C=CCC(=O)OC	54.2
C#CCC(=O)C=C[CH]C(=O)OC	C#CCC(=O)C=C[CH-]C(=O)OC	60.3
O=C1OC[C]1C(F)F	O=C1OC[C-]1C(F)F	64.0
NCC1=NC([N+](=O)[O-])=C[N]1	NCc1nc([N+](=O)[O-])c[n-]1	86.1
[O]B(O)COCc1ccc(C(F)(F)F)cc1	[O-]B(O)COCc1ccc(C(F)(F)F)cc1	82.6